# Enthalpies of isomers, calculated (gas phase, 298.15 K)

## C15H21N3O3 (±0.3 kcal/mol)

isomer	relative enthalpy (kcal/mol)
CC(=O)N[C@H](C(C)=O)[C@](C)(CN)c1ccccc1/C=N/O	0.0
CC(=O)N[C@H](C(C)=O)[C@](C)(CN)c1ccccc1/C=N\O	0.4
CC(=O)N[C@H](C(C)=O)[C@@](C)(CN)c1ccccc1/C=N\O	2.4

## C12H16O (±0.2 kcal/mol)

isomer	relative enthalpy (kcal/mol)
CC/C=C(\O)Cc1ccc(C)cc1	0.0
CC/C=C(/O)Cc1ccc(C)cc1	1.6

## C7H10OS (±0.19 kcal/mol)

isomer	relative enthalpy (kcal/mol)
C=CCS/C=C/C(C)=O	0.0
C=CCS/C=C\C(C)=O	1.9

## C10H14N2O3 (±0.2 kcal/mol)

isomer	relative enthalpy (kcal/mol)
CC(=O)N[C@]1(C(=O)O)CCCC[C@@H]1C#N	0.0
CC(=O)N[C@]1(C(=O)O)CCCC[C@H]1C#N	1.3

## C13H14Si (±0.6 kcal/mol)

isomer	relative enthalpy (kcal/mol)
Cc1ccc(-c2cccc([SiH3])c2)cc1	0.0
[SiH3]c1ccc(Cc2ccccc2)cc1	4.3
[SiH3]C(c1ccccc1)c1ccccc1	5.3

## C12H17ClN2O (±0.3 kcal/mol)

isomer	relative enthalpy (kcal/mol)
CO/C(Cc1ccc(Cl)cc1)=N/CN(C)C	0.0
CO/C(Cc1ccc(Cl)cc1)=N\CN(C)C	4.0

## C10H17NO (±0.2 kcal/mol)

isomer	relative enthalpy (kcal/mol)
CC(C)CC(=O)/N=C/C1CCC1	0.0
CC(C)CC(=O)/N=C\C1CCC1	1.1

## C8H9NO2 (±0.2 kcal/mol)

isomer	relative enthalpy (kcal/mol)
CC#C[C@H]1C(=O)N[C@H]1C(C)=O	0.0
CC#C[C@H]1C(=O)N[C@@H]1C(C)=O	0.3